## Bond lengths and angles, calculated (isolated molecules, atoms numbered as in the SMILES, hydrogens last)

### C#Cc1onnc1C(=O)CC

bond: length (Å)
C1#C2: 1.205
C2-C3: 1.409
C3:O4: 1.334
O4:N5: 1.434
N5:N6: 1.251
N6:C7: 1.377
C7-C8: 1.478
C8=O9: 1.213
C8-C10: 1.506
C10-C11: 1.516
C7:C3: 1.367
C1-H12: 1.062
C10-H13: 1.093
C10-H14: 1.093
C11-H15: 1.088
C11-H16: 1.088
C11-H17: 1.088

angle: value (degrees)
C1-C2-C3: 179.7
C2-C3-O4: 118.7
C2-C3-C7: 132.9
O4-C3-C7: 108.4
C3-O4-N5: 106.2
O4-N5-N6: 108.1
N5-N6-C7: 111.0
N6-C7-C8: 123.7
N6-C7-C3: 106.3
C8-C7-C3: 130.1
C7-C8-O9: 119.7
C7-C8-C10: 116.6
O9-C8-C10: 123.6
C8-C10-C11: 112.5

### Cc1ccccc1/C=N\O

bond: length (Å)
C1-C2: 1.505
C2:C3: 1.392
C3:C4: 1.390
C4:C5: 1.389
C5:C6: 1.388
C6:C7: 1.399
C7-C8: 1.471
C8=N9: 1.281
N9-O10: 1.400
C7:C2: 1.408
C1-H11: 1.091
C1-H12: 1.087
C1-H13: 1.089
C3-H14: 1.082
C4-H15: 1.081
C5-H16: 1.080
C6-H17: 1.077
C8-H18: 1.083
O10-H19: 0.959

angle: value (degrees)
C1-C2-C3: 119.6
C1-C2-C7: 121.6
C3-C2-C7: 118.8
C2-C3-C4: 121.3
C3-C4-C5: 119.7
C4-C5-C6: 119.9
C5-C6-C7: 120.7
C6-C7-C8: 122.3
C6-C7-C2: 119.6
C8-C7-C2: 118.0
C7-C8-N9: 131.2
C8-N9-O10: 113.3

### CO[C@H](CO)COc1ccccc1

bond: length (Å)
C1-O2: 1.418
O2-C3: 1.416
C3-C4: 1.518
C4-O5: 1.408
C3-C6: 1.513
C6-O7: 1.417
O7-C8: 1.363
C8:C9: 1.396
C9:C10: 1.384
C10:C11: 1.394
C11:C12: 1.386
C12:C13: 1.395
C13:C8: 1.391
C1-H14: 1.086
C1-H15: 1.093
C1-H16: 1.089
C3-H17: 1.096
C4-H18: 1.096
C4-H19: 1.089
O5-H20: 0.962
C6-H21: 1.095
C6-H22: 1.093
C9-H23: 1.081
C10-H24: 1.081
C11-H25: 1.080
C12-H26: 1.081
C13-H27: 1.079

angle: value (degrees)
C1-O2-C3: 114.7
O2-C3-C4: 105.4
O2-C3-C6: 112.6
C4-C3-C6: 110.1
C3-C4-O5: 111.2
C3-C6-O7: 108.7
C6-O7-C8: 117.2
O7-C8-C9: 115.6
O7-C8-C13: 124.3
C9-C8-C13: 120.1
C8-C9-C10: 119.9
C9-C10-C11: 120.5
C10-C11-C12: 119.2
C11-C12-C13: 121.0

### C#Cn1nc([N+](=O)[O-])nc1Sc1[nH]nnc1O

bond: length (Å)
C1#C2: 1.200
C2-N3: 1.353
N3:N4: 1.365
N4:C5: 1.308
C5-N6: 1.457
N6=O7: 1.219
N6-O8: 1.217
C5:N9: 1.351
N9:C10: 1.317
C10-S11: 1.736
S11-C12: 1.739
C12:N13: 1.361
N13:N14: 1.327
N14:N15: 1.312
N15:C16: 1.346
C16-O17: 1.341
C10:N3: 1.366
C16:C12: 1.376
C1-H18: 1.062
N13-H19: 1.010
O17-H20: 0.963

angle: value (degrees)
C1-C2-N3: 176.9
C2-N3-N4: 122.5
C2-N3-C10: 127.6
N4-N3-C10: 110.0
N3-N4-C5: 100.7
N4-C5-N6: 120.9
N4-C5-N9: 117.7
N6-C5-N9: 121.4
C5-N6-O7: 116.2
C5-N6-O8: 116.8
O7-N6-O8: 127.0
C5-N9-C10: 102.0
N9-C10-S11: 128.5
N9-C10-N3: 109.6

### CN(C)c1ccc2cccc(F)c2c1

bond: length (Å)
C1-N2: 1.448
N2-C3: 1.451
N2-C4: 1.389
C4:C5: 1.427
C5:C6: 1.368
C6:C7: 1.415
C7:C8: 1.415
C8:C9: 1.371
C9:C10: 1.413
C10:C11: 1.363
C11-F12: 1.347
C11:C13: 1.413
C13:C14: 1.412
C14:C4: 1.385
C13:C7: 1.416
C1-H15: 1.086
C1-H16: 1.097
C1-H17: 1.088
C3-H18: 1.086
C3-H19: 1.096
C3-H20: 1.087
C5-H21: 1.078
C6-H22: 1.082
C8-H23: 1.082
C9-H24: 1.080
C10-H25: 1.080
C14-H26: 1.077

angle: value (degrees)
C1-N2-C3: 115.1
C1-N2-C4: 116.8
C3-N2-C4: 117.9
N2-C4-C5: 120.0
N2-C4-C14: 121.9
C5-C4-C14: 118.1
C4-C5-C6: 121.4
C5-C6-C7: 121.6
C6-C7-C8: 122.7
C6-C7-C13: 117.2
C8-C7-C13: 120.1
C7-C8-C9: 120.5
C8-C9-C10: 120.3
C9-C10-C11: 118.9

### CC(=O)C[C@H]1CC[C@H]1c1ccc(Cl)cc1

bond: length (Å)
C1-C2: 1.505
C2=O3: 1.213
C2-C4: 1.514
C4-C5: 1.509
C5-C6: 1.543
C6-C7: 1.544
C7-C8: 1.548
C8-C9: 1.502
C9:C10: 1.398
C10:C11: 1.389
C11:C12: 1.388
C12-Cl13: 1.733
C12:C14: 1.387
C14:C15: 1.391
C8-C5: 1.569
C15:C9: 1.396
C1-H16: 1.085
C1-H17: 1.092
C1-H18: 1.090
C4-H19: 1.094
C4-H20: 1.096
C5-H21: 1.089
C6-H22: 1.088
C6-H23: 1.091
C7-H24: 1.088
C7-H25: 1.088
C8-H26: 1.088
C10-H27: 1.082
C11-H28: 1.080
C14-H29: 1.080
C15-H30: 1.081

angle: value (degrees)
C1-C2-O3: 122.0
C1-C2-C4: 116.3
O3-C2-C4: 121.7
C2-C4-C5: 113.2
C4-C5-C6: 118.5
C4-C5-C8: 118.9
C6-C5-C8: 88.9
C5-C6-C7: 88.6
C6-C7-C8: 89.7
C7-C8-C9: 116.6
C7-C8-C5: 87.5
C9-C8-C5: 114.0
C8-C9-C10: 119.0
C8-C9-C15: 123.0